# Bond strengths (calculated, isolated molecules, 298.15 K, machine-learned potential, ±0.03 eV)

## CSCOC=Cc1ccc(F)cc1

| bond | radicals formed | bond dissociation enthalpy (eV) |
| --- | --- | --- |
| C-S | methyl radical ([CH3]) + Fc1ccc(C=COC[S])cc1 | 3.263 |
| C-S | C[S] + [CH2]OC=Cc1ccc(F)cc1 | 3.121 |
| C-O | [CH2]SC + [O]C=Cc1ccc(F)cc1 | 2.161 |
| C-O | CSC[O] + [CH]=Cc1ccc(F)cc1 | 4.281 |
| C-C | [CH]=COCSC + Fc1cc[c]cc1 | 5.137 |
| C-F | CSCOC=Cc1cc[c]cc1 + fluorine atom ([F]) | 5.498 |
| C-H | [CH2]SCOC=Cc1ccc(F)cc1 + hydrogen atom ([H]) | 4.135 |
| C-H | CS[CH]OC=Cc1ccc(F)cc1 + hydrogen atom ([H]) | 4.079 |
| C-H | CSCO[C]=Cc1ccc(F)cc1 + hydrogen atom ([H]) | 4.729 |
| C-H | CSCOC=[C]c1ccc(F)cc1 + hydrogen atom ([H]) | 4.623 |
| C-H | CSCOC=Cc1[c]cc(F)cc1 + hydrogen atom ([H]) | 4.885 |
| C-H | CSCOC=Cc1c[c]c(F)cc1 + hydrogen atom ([H]) | 4.979 |

## C#CCC=COCC(=C)OC(F)(F)F

| bond | radicals formed | bond dissociation enthalpy (eV) |
| --- | --- | --- |
| C-C | [C]#C + [CH2]C=COCC(=C)OC(F)(F)F | 4.697 |
| C-C | C#C[CH2] + [CH]=COCC(=C)OC(F)(F)F | 3.905 |
| C-O | [CH]=CCC#C + C=C(C[O])OC(F)(F)F | 4.340 |
| C-O | C#CCC=C[O] + [CH2]C(=C)OC(F)(F)F | 2.106 |
| C-C | C#CCC=CO[CH2] + C=[C]OC(F)(F)F | 4.331 |
| C-O | C#CCC=COC[C]=C + [O]C(F)(F)F | 4.682 |
| C-O | C#CCC=COCC(=C)[O] + F[C](F)F | 3.352 |
| C-F | C#CCC=COCC(=C)O[C](F)F + fluorine atom ([F]) | 5.511 |
| C-H | [C]#CCC=COCC(=C)OC(F)(F)F + hydrogen atom ([H]) | 5.782 |
| C-H | C#C[CH]C=COCC(=C)OC(F)(F)F + hydrogen atom ([H]) | 3.412 |
| C-H | C#CC[C]=COCC(=C)OC(F)(F)F + hydrogen atom ([H]) | 4.826 |
| C-H | C#CCC=[C]OCC(=C)OC(F)(F)F + hydrogen atom ([H]) | 4.730 |
| C-H | C#CCC=CO[CH]C(=C)OC(F)(F)F + hydrogen atom ([H]) | 3.660 |
| C-H | [CH]=C(COC=CCC#C)OC(F)(F)F + hydrogen atom ([H]) | 4.935 |

## C=C(C)C=Cc1cccc(CC(=O)O)c1

| bond | radicals formed | bond dissociation enthalpy (eV) |
| --- | --- | --- |
| C-C | C=[C]C=Cc1cccc(CC(=O)O)c1 + methyl radical ([CH3]) | 3.820 |
| C-C | C=[C]C + [CH]=Cc1cccc(CC(=O)O)c1 | 4.956 |
| C-C | [CH]=CC(=C)C + O=C(O)Cc1c[c]ccc1 | 5.094 |
| C-C | C=C(C)C=Cc1c[c]ccc1 + [CH2]C(=O)O | 4.245 |
| C-C | [CH2]c1cccc(C=CC(=C)C)c1 + O=[C]O | 3.447 |
| C-O | C=C(C)C=Cc1cccc(C[C]=O)c1 + hydroxyl radical ([OH]) | 4.717 |
| C-H | [CH]=C(C)C=Cc1cccc(CC(=O)O)c1 + hydrogen atom ([H]) | 4.900 |
| C-H | [CH2]C(=C)C=Cc1cccc(CC(=O)O)c1 + hydrogen atom ([H]) | 3.946 |
| C-H | C=C(C)[C]=Cc1cccc(CC(=O)O)c1 + hydrogen atom ([H]) | 4.487 |
| C-H | C=C(C)C=[C]c1cccc(CC(=O)O)c1 + hydrogen atom ([H]) | 4.521 |
| C-H | C=C(C)C=Cc1[c]ccc(CC(=O)O)c1 + hydrogen atom ([H]) | 4.868 |
| C-H | C=C(C)C=Cc1c[c]cc(CC(=O)O)c1 + hydrogen atom ([H]) | 4.885 |
| C-H | C=C(C)C=Cc1cc[c]c(CC(=O)O)c1 + hydrogen atom ([H]) | 4.905 |
| C-H | C=C(C)C=Cc1cccc([CH]C(=O)O)c1 + hydrogen atom ([H]) | 3.635 |
| O-H | C=C(C)C=Cc1cccc(CC([O])=O)c1 + hydrogen atom ([H]) | 4.723 |
| C-H | C=C(C)C=Cc1[c]c(CC(=O)O)ccc1 + hydrogen atom ([H]) | 4.876 |